**Tautomers, calculated (gas phase, 298.15 K, ±3 kJ/mol)**

tautomer A	tautomer B	ΔH (A to B) (kJ/mol)	ΔG (A to B) (kJ/mol)
O=C(Nc1ccccc1)c1ccc(C(F)F)cc1	OC(=Nc1ccccc1)c1ccc(C(F)F)cc1	41	41